Vibrations, computed (isolated molecules, harmonic):

**N#C[C@@](O)(c1cccc(C(N)=O)c1)[C@@H]1CSC[C@@H]1F, C13H13FN2O2S**

Harmonic vibrations (cm^-1): 23, 45, 55, 72, 81, 95, 111, 134, 150, 187, 214, 245, 258, 296, 320, 347, 385, 390, 404, 413, 439, 463, 484, 503, 539, 563, 585, 601, 629, 668, 682, 711, 736, 745, 763, 790, 833, 842, 868, 890, 924, 938, 961, 985, 1005, 1014, 1017, 1041, 1062, 1090, 1094, 1115, 1149, 1151, 1181, 1185, 1199, 1227, 1248, 1280, 1303, 1321, 1338, 1350, 1372, 1380, 1387, 1428, 1459, 1480, 1501, 1526, 1630, 1636, 1658, 1761, 2277, 3051, 3076, 3085, 3103, 3138, 3145, 3172, 3196, 3216, 3226, 3595, 3724, 3783
Zero-point energy: 154.0 kcal/mol
Entropy at 298.15 K (vibrations below 60 cm^-1 counted as 60): 567.3 J/(mol K)
Rotational constants (GHz): 0.569, 0.203, 0.195

**N#C[C@@](O)(c1cccc(C(N)=O)c1)[C@H]1CSC[C@@H]1F, C13H13FN2O2S**

Harmonic vibrations (cm^-1): 24, 42, 50, 69, 84, 104, 124, 141, 152, 175, 202, 230, 277, 304, 322, 359, 376, 385, 393, 416, 445, 452, 471, 486, 503, 540, 547, 577, 624, 632, 673, 712, 722, 754, 764, 787, 803, 833, 874, 913, 927, 960, 969, 1013, 1017, 1029, 1049, 1060, 1087, 1099, 1112, 1118, 1137, 1149, 1166, 1186, 1216, 1235, 1241, 1273, 1306, 1318, 1338, 1353, 1378, 1389, 1404, 1425, 1461, 1499, 1506, 1525, 1630, 1636, 1658, 1759, 2281, 3052, 3066, 3073, 3081, 3139, 3145, 3184, 3194, 3211, 3217, 3599, 3730, 3777
Zero-point energy: 154.0 kcal/mol
Entropy at 298.15 K (vibrations below 60 cm^-1 counted as 60): 567.4 J/(mol K)
Rotational constants (GHz): 0.579, 0.204, 0.193

**C=CCC[C@@H](CN)OC(C)=O, C8H15NO2**

Harmonic vibrations (cm^-1): 32, 48, 54, 62, 81, 104, 129, 148, 223, 255, 276, 296, 339, 409, 458, 466, 546, 610, 633, 666, 775, 826, 884, 916, 936, 946, 961, 1009, 1022, 1029, 1051, 1068, 1072, 1121, 1135, 1169, 1201, 1255, 1276, 1284, 1319, 1330, 1342, 1386, 1392, 1405, 1416, 1420, 1459, 1478, 1480, 1488, 1491, 1500, 1669, 1696, 1795, 3022, 3033, 3043, 3065, 3069, 3078, 3089, 3100, 3138, 3140, 3146, 3181, 3236, 3504, 3587
Zero-point energy: 141.9 kcal/mol
Entropy at 298.15 K (vibrations below 60 cm^-1 counted as 60): 488.9 J/(mol K)
Rotational constants (GHz): 1.466, 0.609, 0.479